## Electron affinities of radicals (calculated, gas phase, 298.15 K, from a machine-learned potential, ±0.5 kcal/mol)

radical: anion | electron affinity (kcal/mol)
[O]CCC=NCCO: [O-]CCC=NCCO | 52.5
[O]CCN=CCCO: [O-]CCN=CCCO | 52.7